Bonds broken and formed (computed, gas phase, 298.15 K, bond dissociation enthalpies in kJ/mol, ±3 kJ/mol):

O=C(CO)C(O)c1ccc([N+](=O)[O-])cc1 + C -> CO + CC(=O)C(O)c1ccc([N+](=O)[O-])cc1; broken O-C in O=C(CO)C(O)c1ccc([N+](=O)[O-])cc1 368.9, C-H in C 438.0; formed O-C in CO 384.1, C-H in CC(=O)C(O)c1ccc([N+](=O)[O-])cc1 403.8; ΔH 806.9 - 787.9 = 19.0 kJ/mol